Effects of one substituent, computed (gas phase, 298.15 K, ±3 kJ/mol)

Bond dissociation enthalpy

substituent	molecule	product	bond dissociation enthalpy (kJ/mol)
dihydroxyboryl	OB(O)C(c1ccccc1)c1ccncc1	OB(O)C(c1[c]cccc1)c1ccncc1 + [H]	465.4
2-oxopropyl	CC(=O)CC(c1ccccc1)c1ccncc1	CC(=O)CC(c1[c]cccc1)c1ccncc1 + [H]	466.5
aminomethyl	NCC(c1ccccc1)c1ccncc1	NCC(c1[c]cccc1)c1ccncc1 + [H]	467.0
propargyl	C#CCC(c1ccccc1)c1ccncc1	C#CCC(c1[c]cccc1)c1ccncc1 + [H]	467.5
fluoromethyl	FCC(c1ccccc1)c1ccncc1	FCC(c1[c]cccc1)c1ccncc1 + [H]	469.3
H	c1ccc(Cc2ccncc2)cc1	[c]1ccccc1Cc1ccncc1 + [H]	471.3

substituent	molecule	product	bond dissociation enthalpy (kJ/mol)
hydroxy	C#CCCCCO	C#CCCC[CH]O + [H]	397.7
cyclopropyl	C#CCCCCC1CC1	C#CCCC[CH]C1CC1 + [H]	404.9
chloro	C#CCCCCCl	C#CCCC[CH]Cl + [H]	407.7
2-hydroxyethyl	C#CCCCCCCO	C#CCCC[CH]CCO + [H]	413.9
isopropyl	C#CCCCCC(C)C	C#CCCC[CH]C(C)C + [H]	414.4
allyl	C#CCCCCCC=C	C#CCCC[CH]CC=C + [H]	416.2
cyanomethyl	C#CCCCCCC#N	C#CCCC[CH]CC#N + [H]	420.1
trifluoromethyl	C#CCCCCC(F)(F)F	C#CCCC[CH]C(F)(F)F + [H]	427.4

Hydrolysis of the C(=O)-N bond with O

substituent	molecule	product	reaction enthalpy (kJ/mol)
ethyl	CCc1cccc(C(=O)NCC(C)=O)c1	CC(=O)CN + CCc1cccc(C(=O)O)c1	26.5
dimethylamino	CC(=O)CNC(=O)c1cccc(N(C)C)c1	CC(=O)CN + CN(C)c1cccc(C(=O)O)c1	27.0
ethynyl	C#Cc1cccc(C(=O)NCC(C)=O)c1	C#Cc1cccc(C(=O)O)c1 + CC(=O)CN	27.4
chloro	CC(=O)CNC(=O)c1cccc(Cl)c1	CC(=O)CN + O=C(O)c1cccc(Cl)c1	27.6
bromo	CC(=O)CNC(=O)c1cccc(Br)c1	CC(=O)CN + O=C(O)c1cccc(Br)c1	27.7
acetyl	CC(=O)CNC(=O)c1cccc(C(C)=O)c1	CC(=O)CN + CC(=O)c1cccc(C(=O)O)c1	27.8
carboxy	CC(=O)CNC(=O)c1cccc(C(=O)O)c1	CC(=O)CN + O=C(O)c1cccc(C(=O)O)c1	28.0
cyano	CC(=O)CNC(=O)c1cccc(C#N)c1	CC(=O)CN + N#Cc1cccc(C(=O)O)c1	28.4